Computed geometry (isolated molecules, Å, at the energy minimum)

14
C6H6BrN
C -1.9265 0.6581 0.8106
C 2.3089 -0.8336 -0.6796
H -2.8237 0.9413 1.3300
C 1.4842 -0.6732 0.3624
N -0.4552 0.3255 -0.8318
H 3.2912 -1.2593 -0.5462
H -0.5673 -0.1658 2.3831
C -1.7022 0.7904 -0.5350
H 1.8118 -0.9779 1.3481
H 2.0354 -0.5480 -1.6868
H -0.0568 0.3139 -1.7520
C 0.1502 -0.1171 0.3215
C -0.7475 0.0809 1.3509
Br -2.8026 1.4647 -1.8751
SMILES: C=Cc1ccc(Br)[nH]1